**Reaction thermochemistry (calculated, isolated molecules, 298.15 K, machine-learned potential, ±0.03 eV)**

reaction: ΔH (eV); Gibbs energy of reaction (eV)
O=CC1CCC(C=O)C1 + chlorine, ClCl = O=CC1CC(Cl)C(C=O)C1 + hydrogen chloride, Cl: -1.303; -1.282
O=CC1CCC(C=O)C1 + hydrogen cyanide, C#N = N#CC(O)C1CCC(C=O)C1: -0.684; -0.167
O=CC1CCC(C=O)C1 + methanol, CO = COC(O)C1CCC(C=O)C1: -0.498; 0.038
O=CC1CCC(C=O)C1 + hydroxylamine, NO = O=CC1CCC(C=NO)C1 + water, O: -0.548; -0.480
O=CC1CCC(C=O)C1 + water, O = O=CC1CCC(C(O)O)C1: -0.313; 0.179
O=CC1CCC(C=O)C1 + chlorine, ClCl = O=CC1CCC(Cl)(C=O)C1 + hydrogen chloride, Cl: -1.309; -1.291
O=CC1CCC(C=O)C1 + methane, C = formaldehyde, C=O + CC1CCC(C=O)C1: 0.470; 0.405
O=CC1CCC(C=O)C1 + hydrogen, [H][H] = O=CC1CCC(CO)C1: -0.785; -0.375